# Computed bond dissociation enthalpy by substituent (gas phase, 298.15 K, from a machine-learned potential, ±0.5 kcal/mol)

substituent: molecule | product | bond dissociation enthalpy (kcal/mol)
dimethylamino: CN(C)c1nc(S)c[nH]1 | CN(C)c1nc(S)[c][nH]1 + [H] | 112.2
amino: Nc1nc(S)c[nH]1 | Nc1nc(S)[c][nH]1 + [H] | 114.0
hydroxy: Oc1nc(S)c[nH]1 | Oc1nc(S)[c][nH]1 + [H] | 116.3
methoxy: COc1nc(S)c[nH]1 | COc1nc(S)[c][nH]1 + [H] | 116.5
acetamido: CC(=O)Nc1nc(S)c[nH]1 | CC(=O)Nc1nc(S)[c][nH]1 + [H] | 118.2
fluoro: Fc1nc(S)c[nH]1 | Fc1nc(S)[c][nH]1 + [H] | 118.6
tert-butyl: CC(C)(C)c1nc(S)c[nH]1 | CC(C)(C)c1nc(S)[c][nH]1 + [H] | 119.3
aminomethyl: NCc1nc(S)c[nH]1 | NCc1nc(S)[c][nH]1 + [H] | 119.5
acetoxy: CC(=O)Oc1nc(S)c[nH]1 | CC(=O)Oc1nc(S)[c][nH]1 + [H] | 119.9
hydroxymethyl: OCc1nc(S)c[nH]1 | OCc1nc(S)[c][nH]1 + [H] | 120.6
benzyl: Sc1c[nH]c(Cc2ccccc2)n1 | Sc1[c][nH]c(Cc2ccccc2)n1 + [H] | 121.2
formyl: O=Cc1nc(S)c[nH]1 | O=Cc1nc(S)[c][nH]1 + [H] | 121.2
ethynyl: C#Cc1nc(S)c[nH]1 | C#Cc1nc(S)[c][nH]1 + [H] | 121.2
cyclopropyl: Sc1c[nH]c(C2CC2)n1 | Sc1[c][nH]c(C2CC2)n1 + [H] | 121.2
acetyl: CC(=O)c1nc(S)c[nH]1 | CC(=O)c1nc(S)[c][nH]1 + [H] | 121.3
methylsulfonyl: CS(=O)(=O)c1nc(S)c[nH]1 | CS(=O)(=O)c1nc(S)[c][nH]1 + [H] | 121.3
methoxycarbonyl: COC(=O)c1nc(S)c[nH]1 | COC(=O)c1nc(S)[c][nH]1 + [H] | 121.3
nitro: O=[N+]([O-])c1nc(S)c[nH]1 | O=[N+]([O-])c1nc(S)[c][nH]1 + [H] | 121.7
cyano: N#Cc1nc(S)c[nH]1 | N#Cc1nc(S)[c][nH]1 + [H] | 121.7

vinyl: C#CCOCC=C | C#CCO[CH]C=C + [H] | 81.7
formyl: C#CCOCC=O | C#CCO[CH]C=O + [H] | 83.6
4-(trifluoromethyl)phenyl: C#CCOCc1ccc(C(F)(F)F)cc1 | C#CCO[CH]c1ccc(C(F)(F)F)cc1 + [H] | 83.8
phenyl: C#CCOCc1ccccc1 | C#CCO[CH]c1ccccc1 + [H] | 84.7
acetyl: C#CCOCC(C)=O | C#CCO[CH]C(C)=O + [H] | 85.4
carboxy: C#CCOCC(=O)O | C#CCO[CH]C(=O)O + [H] | 89.3
dimethylamino: C#CCOCN(C)C | C#CCO[CH]N(C)C + [H] | 94.0
methylthio: C#CCOCSC | C#CCO[CH]SC + [H] | 94.4
cyclopropyl: C#CCOCC1CC1 | C#CCO[CH]C1CC1 + [H] | 94.9
nitro: C#CCOC[N+](=O)[O-] | C#CCO[CH][N+](=O)[O-] + [H] | 95.0
mercapto: C#CCOCS | C#CCO[CH]S + [H] | 95.1
amino: C#CCOCN | C#CCO[CH]N + [H] | 95.3
methyl: C#CCOCC | C#CCO[CH]C + [H] | 95.6
ethyl: C#CCOCCC | C#CCO[CH]CC + [H] | 96.0
isopropyl: C#CCOCC(C)C | C#CCO[CH]C(C)C + [H] | 96.1
tert-butyl: C#CCOCC(C)(C)C | C#CCO[CH]C(C)(C)C + [H] | 96.5
hydroxymethyl: C#CCOCCO | C#CCO[CH]CO + [H] | 96.8
hydroxy: C#CCOCO | C#CCO[CH]O + [H] | 97.0
methoxy: C#CCOCOC | C#CCO[CH]OC + [H] | 97.9
bromo: C#CCOCBr | C#CCO[CH]Br + [H] | 98.4

dimethylamino: CN(C)c1cccc(C(=O)CCl)c1 | CN(C)c1[c]ccc(C(=O)CCl)c1 + [H] | 111.3
carbamoyl: NC(=O)c1cccc(C(=O)CCl)c1 | NC(=O)c1[c]ccc(C(=O)CCl)c1 + [H] | 111.4
tert-butyl: CC(C)(C)c1cccc(C(=O)CCl)c1 | CC(C)(C)c1[c]ccc(C(=O)CCl)c1 + [H] | 111.6
isopropyl: CC(C)c1cccc(C(=O)CCl)c1 | CC(C)c1[c]ccc(C(=O)CCl)c1 + [H] | 112.3
vinyl: C=Cc1cccc(C(=O)CCl)c1 | C=Cc1[c]ccc(C(=O)CCl)c1 + [H] | 112.4
aminomethyl: NCc1cccc(C(=O)CCl)c1 | NCc1[c]ccc(C(=O)CCl)c1 + [H] | 112.5
phenyl: O=C(CCl)c1cccc(-c2ccccc2)c1 | O=C(CCl)c1cc[c]c(-c2ccccc2)c1 + [H] | 112.8
H: O=C(CCl)c1ccccc1 | O=C(CCl)c1cc[c]cc1 + [H] | 112.9
hydroxymethyl: O=C(CCl)c1cccc(CO)c1 | O=C(CCl)c1cc[c]c(CO)c1 + [H] | 113.0
mercapto: O=C(CCl)c1cccc(S)c1 | O=C(CCl)c1cc[c]c(S)c1 + [H] | 113.2
amino: Nc1cccc(C(=O)CCl)c1 | Nc1[c]ccc(C(=O)CCl)c1 + [H] | 113.3
methylthio: CSc1cccc(C(=O)CCl)c1 | CSc1[c]ccc(C(=O)CCl)c1 + [H] | 113.5
methoxy: COc1cccc(C(=O)CCl)c1 | COc1[c]ccc(C(=O)CCl)c1 + [H] | 113.6
formyl: O=Cc1cccc(C(=O)CCl)c1 | O=Cc1[c]ccc(C(=O)CCl)c1 + [H] | 113.6
methoxycarbonyl: COC(=O)c1cccc(C(=O)CCl)c1 | COC(=O)c1[c]ccc(C(=O)CCl)c1 + [H] | 113.9
ethynyl: C#Cc1cccc(C(=O)CCl)c1 | C#Cc1[c]ccc(C(=O)CCl)c1 + [H] | 114.2
trifluoromethyl: O=C(CCl)c1cccc(C(F)(F)F)c1 | O=C(CCl)c1cc[c]c(C(F)(F)F)c1 + [H] | 114.4
chloro: O=C(CCl)c1cccc(Cl)c1 | O=C(CCl)c1cc[c]c(Cl)c1 + [H] | 114.7
methylsulfonyl: CS(=O)(=O)c1cccc(C(=O)CCl)c1 | CS(=O)(=O)c1[c]ccc(C(=O)CCl)c1 + [H] | 114.8
cyano: N#Cc1cccc(C(=O)CCl)c1 | N#Cc1[c]ccc(C(=O)CCl)c1 + [H] | 114.8